## Enthalpies of isomers, computed (gas phase, 298.15 K)

### C17H31N (±0.3 kcal/mol)

{"isomer": "C[C@@H](C1C[C@@H]2CCCCC[C@H]2C1)[C@@H]1CCCNC1", "relative_enthalpy_kcal_per_mol": 0.0}
{"isomer": "C[C@@H](C1C[C@H]2CCCCC[C@@H]2C1)[C@H]1CCCNC1", "relative_enthalpy_kcal_per_mol": 6.0}
{"isomer": "C[C@@H](C1C[C@@H]2CCCCC[C@H]2C1)[C@H]1CCCNC1", "relative_enthalpy_kcal_per_mol": 5.6}
{"isomer": "C[C@@H]([C@@H]1C[C@H]2CCCCC[C@H]2C1)[C@@H]1CCCNC1", "relative_enthalpy_kcal_per_mol": 3.1}

### C11H13NO2 (±0.2 kcal/mol)

{"isomer": "COC[C@@H]1C(=O)N[C@H]1c1ccccc1", "relative_enthalpy_kcal_per_mol": 0.0}
{"isomer": "COC[C@@H]1C(=O)N[C@@H]1c1ccccc1", "relative_enthalpy_kcal_per_mol": 0.3}

### C8H9NO2S (±0.2 kcal/mol)

{"isomer": "O=C1N[C@@H](CO)[C@H]1c1cccs1", "relative_enthalpy_kcal_per_mol": 0.0}
{"isomer": "O=C1N[C@@H](CO)[C@@H]1c1cccs1", "relative_enthalpy_kcal_per_mol": 0.6}

### C7H10N2 (±0.4 kcal/mol)

{"isomer": "CCc1ncccc1N", "relative_enthalpy_kcal_per_mol": 0.1}
{"isomer": "Cc1cnccc1CN", "relative_enthalpy_kcal_per_mol": 6.8}
{"isomer": "C#CCC[C@@](C)(N)C#N", "relative_enthalpy_kcal_per_mol": 46.9}
{"isomer": "CNc1cccc(C)n1", "relative_enthalpy_kcal_per_mol": 0.0}
{"isomer": "N#C/C=C\\[C@@H]1C[C@H]1CN", "relative_enthalpy_kcal_per_mol": 40.2}
{"isomer": "C=CCc1cc(C)[nH]n1", "relative_enthalpy_kcal_per_mol": 24.8}

### C7H14BNO2S (±0.2 kcal/mol)

{"isomer": "OB(O)[C@@H]1CC[C@H]2SCC[C@@H]2N1", "relative_enthalpy_kcal_per_mol": 3.6}
{"isomer": "OB(O)[C@@H]1CC[C@@H]2SCC[C@@H]2N1", "relative_enthalpy_kcal_per_mol": 0.0}
{"isomer": "OB(O)[C@@H]1CC[C@@H]2SCC[C@H]2N1", "relative_enthalpy_kcal_per_mol": 5.4}
{"isomer": "OB(O)[C@@H]1CC[C@H]2SCC[C@H]2N1", "relative_enthalpy_kcal_per_mol": 2.6}

### C10H11FN2O2 (±0.7 kcal/mol)

{"isomer": "Nc1ccc(/C=N/OC(=O)CCF)cc1", "relative_enthalpy_kcal_per_mol": 0.0}
{"isomer": "CC(=O)N[C@@H](Cc1ccc(F)cc1)N=O", "relative_enthalpy_kcal_per_mol": 9.7}

### C8H14N2O2 (±0.2 kcal/mol)

{"isomer": "CC(=O)N[C@@H]1C[C@@H](C(N)=O)[C@@H]1C", "relative_enthalpy_kcal_per_mol": 3.5}
{"isomer": "CC(=O)N[C@@H]1C[C@H](C(N)=O)[C@@H]1C", "relative_enthalpy_kcal_per_mol": 0.5}
{"isomer": "CC(=O)N[C@@H]1C[C@H](C(N)=O)[C@H]1C", "relative_enthalpy_kcal_per_mol": 0.0}
{"isomer": "CC(=O)N[C@@H]1C[C@@H](C(N)=O)[C@H]1C", "relative_enthalpy_kcal_per_mol": 2.3}

### C12H19NO4Si (±0.3 kcal/mol)

{"isomer": "C[Si](C)(C)C[C@@H](O)[C@H](O)c1ccc([N+](=O)[O-])cc1", "relative_enthalpy_kcal_per_mol": 0.0}
{"isomer": "C[Si](C)(C)C[C@@H](O)[C@@H](O)c1ccc([N+](=O)[O-])cc1", "relative_enthalpy_kcal_per_mol": 1.1}